Vibrations (calculated, gas phase, harmonic)

CS[C@H]1C[C@@H](C#Cc2ccc(F)nc2C(F)(F)F)Cc2[nH]ncc21, C16H13F4N3S

Frequencies (harmonic, cm-1): 5, 20, 23, 42, 64, 71, 79, 87, 120, 130, 156, 177, 192, 196, 225, 240, 276, 305, 316, 333, 341, 366, 403, 413, 436, 450, 475, 497, 508, 516, 536, 553, 562, 606, 636, 674, 682, 688, 701, 711, 735, 761, 786, 793, 814, 856, 884, 888, 918, 938, 963, 978, 980, 992, 1010, 1046, 1068, 1099, 1105, 1120, 1144, 1156, 1182, 1188, 1226, 1232, 1242, 1256, 1258, 1266, 1292, 1304, 1312, 1324, 1338, 1351, 1359, 1364, 1396, 1401, 1453, 1460, 1475, 1481, 1491, 1497, 1508, 1544, 1616, 1630, 1646, 2302, 3023, 3029, 3038, 3046, 3051, 3087, 3110, 3135, 3146, 3210, 3232, 3253, 3678
Zero-point energy: 7.332 eV
Entropy at 298.15 K (vibrations below 60 cm^-1 counted as 60): 643.6 J/(mol K)
Rotational constants (GHz): 0.452, 0.091, 0.081

O=C(O)[C@@H]1CCC[C@H](/C=N\O)CCC1, C10H17NO3

Frequencies (harmonic, cm-1): 37, 40, 44, 79, 147, 169, 205, 229, 250, 265, 286, 334, 370, 401, 412, 435, 466, 495, 544, 574, 606, 644, 697, 725, 768, 788, 833, 838, 875, 896, 906, 915, 959, 992, 1001, 1035, 1045, 1115, 1122, 1126, 1135, 1144, 1156, 1190, 1222, 1241, 1270, 1284, 1298, 1303, 1327, 1331, 1343, 1354, 1366, 1379, 1389, 1395, 1402, 1407, 1421, 1435, 1486, 1490, 1493, 1499, 1511, 1530, 1703, 1808, 3015, 3024, 3030, 3040, 3044, 3051, 3056, 3058, 3066, 3074, 3078, 3092, 3098, 3118, 3159, 3769, 3845
Zero-point energy: 7.352 eV
Entropy at 298.15 K (vibrations below 60 cm^-1 counted as 60): 487.9 J/(mol K)
Rotational constants (GHz): 1.521, 0.346, 0.327

O=C(O)[C@@H]1CCC[C@@H](/C=N\O)CCC1, C10H17NO3

Frequencies (harmonic, cm-1): 38, 49, 69, 83, 155, 180, 212, 222, 246, 269, 305, 319, 342, 385, 416, 444, 476, 502, 559, 576, 590, 644, 703, 724, 780, 806, 816, 841, 865, 887, 911, 915, 963, 979, 998, 1010, 1072, 1101, 1116, 1126, 1133, 1143, 1165, 1190, 1212, 1242, 1267, 1294, 1296, 1302, 1318, 1334, 1338, 1355, 1374, 1382, 1386, 1393, 1399, 1406, 1416, 1421, 1486, 1489, 1492, 1495, 1513, 1521, 1702, 1808, 3002, 3026, 3036, 3038, 3046, 3050, 3055, 3059, 3066, 3072, 3088, 3095, 3096, 3109, 3161, 3771, 3844
Zero-point energy: 7.351 eV
Entropy at 298.15 K (vibrations below 60 cm^-1 counted as 60): 485.9 J/(mol K)
Rotational constants (GHz): 1.402, 0.360, 0.318

FC(F)(F)O[C@H]1N[C@H]1C(F)(F)F, C4H3F6NO

Frequencies (harmonic, cm-1): 26, 51, 59, 125, 175, 245, 277, 361, 421, 432, 449, 504, 536, 596, 618, 632, 698, 730, 803, 838, 894, 946, 1045, 1117, 1136, 1166, 1190, 1208, 1216, 1234, 1272, 1305, 1312, 1329, 1433, 1481, 3183, 3190, 3509
Zero-point energy: 2.340 eV
Entropy at 298.15 K (vibrations below 60 cm^-1 counted as 60): 428.4 J/(mol K)
Rotational constants (GHz): 1.775, 0.615, 0.553

FC(F)(F)O[C@H]1N[C@@H]1C(F)(F)F, C4H3F6NO

Frequencies (harmonic, cm-1): 28, 57, 62, 119, 152, 238, 251, 367, 400, 417, 456, 528, 551, 578, 624, 662, 675, 703, 835, 887, 923, 933, 1037, 1079, 1128, 1147, 1208, 1210, 1229, 1240, 1262, 1301, 1318, 1325, 1393, 1514, 3192, 3196, 3524
Zero-point energy: 2.340 eV
Entropy at 298.15 K (vibrations below 60 cm^-1 counted as 60): 432.2 J/(mol K)
Rotational constants (GHz): 2.340, 0.416, 0.406